# Computed acidities (gas phase, 298.15 K, from a machine-learned potential, ±0.02 eV)

## Cc1ccc(C=O)[nH]1

ion formed: atom, deprotonation enthalpy (eV)
- Cc1ccc(C=O)[n-]1: N, 14.997

## O=C1C=CC=CC1

- O=c1cccc[cH-]1: C, 14.363